**Bond lengths and angles (computed, gas phase, atoms numbered as in the SMILES, hydrogens last)**

C=C[C@H](CO)[C@H]1CS[C@]2(Oc3nc(F)c[nH]3)COCNC[C@@]2(O)C1

bond: length (Å)
C1=C2: 1.334
C2-C3: 1.506
C3-C4: 1.524
C4-O5: 1.418
C3-C6: 1.546
C6-C7: 1.525
C7-S8: 1.809
S8-C9: 1.818
C9-O10: 1.433
O10-C11: 1.346
C11:N12: 1.312
N12:C13: 1.355
C13-F14: 1.324
C13:C15: 1.363
C15:N16: 1.384
C9-C17: 1.537
C17-O18: 1.409
O18-C19: 1.448
C19-N20: 1.416
N20-C21: 1.449
C21-C22: 1.535
C22-O23: 1.420
C22-C24: 1.530
C24-C6: 1.529
C22-C9: 1.545
N16:C11: 1.349
C1-H25: 1.080
C1-H26: 1.082
C2-H27: 1.085
C3-H28: 1.095
C4-H29: 1.088
C4-H30: 1.094
O5-H31: 0.960
C6-H32: 1.095
C7-H33: 1.089
C7-H34: 1.090
C15-H35: 1.072
N16-H36: 1.009
C17-H37: 1.090
C17-H38: 1.091
C19-H39: 1.089
C19-H40: 1.091
N20-H41: 1.009
C21-H42: 1.089
C21-H43: 1.091
O23-H44: 0.966
C24-H45: 1.092
C24-H46: 1.090

angle: value (degrees)
C1-C2-C3: 126.7
C2-C3-C4: 112.7
C2-C3-C6: 109.9
C4-C3-C6: 113.7
C3-C4-O5: 111.7
C3-C6-C7: 111.5
C3-C6-C24: 111.1
C7-C6-C24: 112.2
C6-C7-S8: 112.3
C7-S8-C9: 97.0
S8-C9-O10: 111.5
S8-C9-C17: 106.4
S8-C9-C22: 109.9
O10-C9-C17: 111.3

C=C[C@H](CO)[C@@H]1CS[C@]2(Oc3nc(F)c[nH]3)COCNC[C@]2(O)C1

bond: length (Å)
C1=C2: 1.332
C2-C3: 1.500
C3-C4: 1.524
C4-O5: 1.433
C3-C6: 1.540
C6-C7: 1.527
C7-S8: 1.824
S8-C9: 1.801
C9-O10: 1.467
O10-C11: 1.346
C11:N12: 1.312
N12:C13: 1.354
C13-F14: 1.324
C13:C15: 1.362
C15:N16: 1.385
C9-C17: 1.537
C17-O18: 1.403
O18-C19: 1.428
C19-N20: 1.428
N20-C21: 1.446
C21-C22: 1.536
C22-O23: 1.426
C22-C24: 1.542
C24-C6: 1.520
C22-C9: 1.551
N16:C11: 1.351
C1-H25: 1.082
C1-H26: 1.080
C2-H27: 1.085
C3-H28: 1.094
C4-H29: 1.094
C4-H30: 1.091
O5-H31: 0.958
C6-H32: 1.086
C7-H33: 1.091
C7-H34: 1.089
C15-H35: 1.072
N16-H36: 1.013
C17-H37: 1.088
C17-H38: 1.094
C19-H39: 1.093
C19-H40: 1.089
N20-H41: 1.010
C21-H42: 1.090
C21-H43: 1.093
O23-H44: 0.962
C24-H45: 1.091
C24-H46: 1.094

angle: value (degrees)
C1-C2-C3: 124.0
C2-C3-C4: 109.2
C2-C3-C6: 114.0
C4-C3-C6: 111.0
C3-C4-O5: 109.4
C3-C6-C7: 112.3
C3-C6-C24: 112.7
C7-C6-C24: 109.6
C6-C7-S8: 113.7
C7-S8-C9: 101.3
S8-C9-O10: 112.6
S8-C9-C17: 107.7
S8-C9-C22: 111.5
O10-C9-C17: 105.4

C=C[C@H](CO)[C@@H]1CS[C@@]2(Oc3nc(F)c[nH]3)COCNC[C@]2(O)C1

bond: length (Å)
C1=C2: 1.332
C2-C3: 1.502
C3-C4: 1.533
C4-O5: 1.431
C3-C6: 1.550
C6-C7: 1.526
C7-S8: 1.803
S8-C9: 1.800
C9-O10: 1.450
O10-C11: 1.340
C11:N12: 1.311
N12:C13: 1.357
C13-F14: 1.324
C13:C15: 1.361
C15:N16: 1.388
C9-C17: 1.549
C17-O18: 1.415
O18-C19: 1.437
C19-N20: 1.423
N20-C21: 1.450
C21-C22: 1.554
C22-O23: 1.411
C22-C24: 1.527
C24-C6: 1.528
C22-C9: 1.555
N16:C11: 1.348
C1-H25: 1.080
C1-H26: 1.083
C2-H27: 1.085
C3-H28: 1.097
C4-H29: 1.092
C4-H30: 1.088
O5-H31: 0.959
C6-H32: 1.092
C7-H33: 1.085
C7-H34: 1.091
C15-H35: 1.072
N16-H36: 1.010
C17-H37: 1.091
C17-H38: 1.089
C19-H39: 1.086
C19-H40: 1.093
N20-H41: 1.011
C21-H42: 1.091
C21-H43: 1.090
O23-H44: 0.966
C24-H45: 1.089
C24-H46: 1.093

angle: value (degrees)
C1-C2-C3: 124.2
C2-C3-C4: 107.7
C2-C3-C6: 111.0
C4-C3-C6: 115.2
C3-C4-O5: 115.0
C3-C6-C7: 109.5
C3-C6-C24: 111.7
C7-C6-C24: 113.7
C6-C7-S8: 114.8
C7-S8-C9: 99.1
S8-C9-O10: 112.1
S8-C9-C17: 106.7
S8-C9-C22: 111.6
O10-C9-C17: 109.8

C=C[C@H](CO)OB(OC)c1nnco1

bond: length (Å)
C1=C2: 1.331
C2-C3: 1.495
C3-C4: 1.518
C4-O5: 1.412
C3-O6: 1.442
O6-B7: 1.354
B7-O8: 1.344
O8-C9: 1.428
B7-C10: 1.574
C10:N11: 1.297
N11:N12: 1.398
N12:C13: 1.287
C13:O14: 1.344
O14:C10: 1.369
C1-H15: 1.082
C1-H16: 1.080
C2-H17: 1.083
C3-H18: 1.091
C4-H19: 1.094
C4-H20: 1.088
O5-H21: 0.961
C9-H22: 1.086
C9-H23: 1.085
C9-H24: 1.086
C13-H25: 1.074

angle: value (degrees)
C1-C2-C3: 122.8
C2-C3-C4: 112.9
C2-C3-O6: 109.4
C4-C3-O6: 105.1
C3-C4-O5: 111.7
C3-O6-B7: 120.6
O6-B7-O8: 121.1
O6-B7-C10: 115.0
O8-B7-C10: 124.0
B7-O8-C9: 124.2
B7-C10-N11: 129.4
B7-C10-O14: 119.2
N11-C10-O14: 111.4
C10-N11-N12: 107.1